Computed interaction energies (gas phase, molecules kept rigid in the shapes that they have in contact, zero with the same shapes far apart, ±0.004 eV)

O=C[C@@H](O)CO and ammonia, N, H···N:

| distance (Å) | interaction energy (eV) |
| --- | --- |
| 1.47 | -0.156 |
| 1.67 | -0.383 |
| 1.87 | -0.433 |
| 2.07 | -0.406 |
| 2.27 | -0.352 |
| 2.57 | -0.263 |
| 2.87 | -0.189 |
| 3.37 | -0.106 |
| 3.87 | -0.060 |
| 4.87 | -0.020 |
| 5.87 | -0.008 |
| 7.87 | -0.002 |

COC/C=C/P and water, O, O···H:

| distance (Å) | interaction energy (eV) |
| --- | --- |
| 1.53 | -0.064 |
| 1.73 | -0.226 |
| 1.93 | -0.260 |
| 2.13 | -0.242 |
| 2.33 | -0.208 |
| 2.63 | -0.156 |
| 2.93 | -0.114 |
| 3.43 | -0.068 |
| 3.93 | -0.042 |
| 4.93 | -0.019 |
| 5.93 | -0.010 |
| 7.93 | -0.004 |

C#C/C=C/Br and bromomethane, CBr, Br···Br:

| distance (Å) | interaction energy (eV) |
| --- | --- |
| 3.85 | -0.067 |
| 4.05 | -0.107 |
| 4.25 | -0.116 |
| 4.45 | -0.110 |
| 4.65 | -0.098 |
| 4.95 | -0.076 |
| 5.25 | -0.057 |
| 5.75 | -0.034 |
| 6.25 | -0.021 |
| 7.25 | -0.008 |
| 8.25 | -0.004 |
| 10.25 | -0.001 |